Geometry (calculated, gas phase, Å, at the energy minimum)

12
C3H6N2S
H 0.5248 2.3961 1.2557
H 0.9686 1.1918 -1.3968
C 0.0352 0.0631 0.1141
N 0.9683 2.2832 0.3615
C 0.6452 1.1658 -0.3633
H 0.1754 -0.9923 -1.7682
N -0.7630 -2.1922 -0.4717
S -1.3537 -2.3870 1.1161
H -0.2939 0.0247 1.1455
H -1.8264 -3.6153 0.8969
C -0.1852 -1.0753 -0.7448
H 1.1047 3.1374 -0.1451
SMILES: N/C=C/C=N\S

12
C3H6N2S
N 0.1491 -0.8508 -1.5177
H 0.1119 1.3663 1.8394
C 0.0265 0.6966 0.9806
N -0.8574 -0.2502 0.9642
H 1.6375 1.7394 -0.0072
S -1.8308 -0.3593 2.3608
H -2.5860 -1.3612 1.9066
C 0.9700 0.1845 -1.2443
H 1.6919 0.4220 -2.0135
H -0.5184 -1.1250 -0.8120
C 0.9371 0.9258 -0.1050
H 0.2684 -1.3881 -2.3517
SMILES: N/C=C\C=N\S

20
C6H9N3O2
H -0.5264 3.2177 -2.3438
H -2.1506 1.1513 -1.6812
H -2.0594 -2.6181 1.2668
O 0.9374 -1.7599 0.2335
H -0.5414 -3.1109 2.0408
N 1.7943 1.0464 0.8206
C -1.0061 -2.8297 1.0986
H -1.9420 -0.5559 0.5795
C -1.1838 1.3815 -1.2683
N -0.9644 -0.5227 0.3531
O 2.8063 0.2839 0.1436
H -0.9104 -3.6717 0.4174
C -0.4879 0.6475 -0.2708
H 2.3519 -0.5496 -0.0697
N 0.7578 2.3671 -0.8708
C 0.7121 1.2871 -0.0348
C -0.2478 -1.6650 0.5167
H 1.5477 2.9841 -0.9131
C -0.3777 2.4360 -1.6222
H 1.4905 0.4809 1.6041
SMILES: CC(=O)Nc1cc[nH]c1NO

22
C8H12O2
H -1.4692 0.4315 1.3472
H 0.9640 3.0789 1.6396
H 2.4834 -1.4038 0.5100
C 2.1055 -0.9923 -0.4254
H -1.1898 1.6710 0.1327
H -0.2923 1.8415 3.0437
C 0.5742 0.6291 0.7359
O 1.5743 1.0638 1.2879
O 0.0630 3.4032 1.7316
H 0.4998 -2.5306 -2.1074
H 2.1648 -1.7570 -1.1929
H -2.4950 -1.9006 -2.2379
C 0.7095 -0.4825 -0.2402
C -0.3816 -0.9479 -0.8844
C -0.7011 2.2843 2.1319
H 2.7700 -0.1721 -0.6920
H -1.6995 2.6548 2.3552
C -1.5579 -2.3933 -2.4617
H -1.5758 -3.1936 -3.1858
C -0.7847 1.2270 1.0446
H -1.3414 -0.4925 -0.6713
C -0.4202 -2.0190 -1.8612
SMILES: C=C/C=C(\C)C(=O)CCO

18
C7H8N2O
C -0.8420 2.0576 -1.8614
C -0.4693 0.0792 -0.4055
C -0.1174 1.3735 -0.7626
H 1.1977 3.0193 -0.3369
O -0.6174 3.1921 -2.2116
C 1.5354 1.3146 0.9460
H 0.7983 -2.3991 1.4462
H 2.3396 1.7687 1.5095
H -0.7690 -1.8302 1.9860
C 0.9089 2.0126 -0.0736
C -0.1279 -1.9283 1.1083
H -1.2633 -0.4537 -0.9100
H -0.2330 -3.0080 -0.6240
N 1.2094 0.0659 1.2997
H -1.6235 1.4539 -2.3540
N -0.8624 -2.6800 0.0969
H -1.2847 -3.4988 0.5101
C 0.2204 -0.5392 0.6370
SMILES: NCc1cc(C=O)ccn1

33
C13H11N7OS
O -0.6196 2.5155 -0.5826
H 1.6071 -2.4452 1.2193
C 0.9000 -0.4601 0.8490
H -1.6230 -2.0713 -1.5894
C -0.9125 -1.6365 -0.9010
C -0.0170 -2.4408 -0.1893
N 0.0273 -3.8212 -0.3562
H 1.6392 -0.0326 1.5130
H -0.2350 4.6264 -0.0141
N -2.0020 -4.6679 -3.2661
N 1.3273 3.8789 2.8676
H -2.0498 -4.1266 -0.6846
H 0.9390 1.7454 2.0539
C 0.2657 4.7765 0.9256
H -1.0335 -5.5630 -0.6719
C 1.4948 5.1377 3.2644
C 0.5043 6.0323 1.4551
H 0.1879 6.9158 0.9162
N -0.3984 -4.3392 -4.7846
C -1.0731 -4.5192 -0.9797
S 0.4448 -4.1705 -3.3420
C 0.0023 0.3476 0.1447
C -0.0508 1.8329 0.2478
N 1.1176 6.2410 2.6256
C -0.8903 -0.2598 -0.7344
H 0.4555 -4.3122 0.4088
N -1.6324 -4.5911 -4.5724
H -1.5715 0.3686 -1.2896
C 0.8944 -1.8328 0.6823
H 1.9946 5.2725 4.2142
N 0.5782 2.3665 1.3494
C 0.7108 3.7027 1.6961
C -0.9817 -4.4703 -2.4750
SMILES: O=C(Nc1ccncn1)c1ccc(NCc2nnns2)cc1